Calculated conformers (isolated molecules, atoms numbered as in the SMILES, hydrogens last, from a machine-learned potential, ±0.1 kcal/mol)

**CC#C/C=C\C=C\S(C)(=O)=O**

conformer: shape, relative energy (kcal/mol)
- 1: C4-C5-C6-C7 -179°; C6-C7-S8-C9 113°, 0.00
- 2: C4-C5-C6-C7 -180°; C6-C7-S8-C9 112°, 0.00
- 3: C4-C5-C6-C7 -180°; C6-C7-S8-C9 112°, 0.01
- 4: C4-C5-C6-C7 -13°; C6-C7-S8-C9 111°, 2.41

**CP(C)[C@@H](O)[C@H](O)CCCl**

- 1: C1-P2-C4-O5 161°; P2-C4-O5-H18 81°; P2-C4-C6-O7 -68°; C4-C6-O7-H20 64°; C4-C6-C8-C9 180°; hydrogen bond O5-H···O7 2.22 Å, 0.00
- 2: C1-P2-C4-O5 59°; P2-C4-O5-H18 80°; P2-C4-C6-O7 -66°; C4-C6-O7-H20 62°; C4-C6-C8-C9 -53°; hydrogen bond O5-H···O7 2.25 Å, 0.64
- 3: C1-P2-C4-O5 50°; P2-C4-O5-H18 164°; P2-C4-C6-O7 -176°; C4-C6-O7-H20 -78°; C4-C6-C8-C9 44°; hydrogen bond O5-H···O7 2.14 Å, 0.89
- 4: C1-P2-C4-O5 160°; P2-C4-O5-H18 83°; P2-C4-C6-O7 -73°; C4-C6-O7-H20 65°; C4-C6-C8-C9 61°; hydrogen bond O5-H···O7 2.16 Å, 2.29
- 5: C1-P2-C4-O5 60°; P2-C4-O5-H18 82°; P2-C4-C6-O7 -68°; C4-C6-O7-H20 58°; C4-C6-C8-C9 -101°; hydrogen bond O5-H···O7 2.20 Å, 2.41

**CCO[C@@]12C[C@@H](F)CC[C@H]1C[C@@H](CN)C[C@@H](P(C)C)C2**

- 1: C1-C2-O3-C4 178°; C2-O3-C4-C5 60°; C11-C12-C13-N14 -174°; C12-C13-N14-H39 -173°; C15-C16-P17-C18 -67°; O3 on C4 axial; C20 on C4 equatorial; F7 on C6 axial; C11 on C10 equatorial, 0.00
- 2: C1-C2-O3-C4 179°; C2-O3-C4-C5 60°; C11-C12-C13-N14 62°; C12-C13-N14-H39 -72°; C15-C16-P17-C18 52°; O3 on C4 axial; C20 on C4 equatorial; F7 on C6 axial; C11 on C10 equatorial, 0.79
- 3: C1-C2-O3-C4 -172°; C2-O3-C4-C5 71°; C11-C12-C13-N14 -66°; C12-C13-N14-H39 171°; C15-C16-P17-C18 -65°, 3.30
- 4: C1-C2-O3-C4 -170°; C2-O3-C4-C5 61°; C11-C12-C13-N14 -58°; C12-C13-N14-H39 74°; C15-C16-P17-C18 -173°, 3.94
- 5: C1-C2-O3-C4 -173°; C2-O3-C4-C5 -172°; C11-C12-C13-N14 59°; C12-C13-N14-H39 -76°; C15-C16-P17-C18 -176°; O3 on C4 axial; C20 on C4 equatorial; F7 on C6 axial; C11 on C10 equatorial, 4.42

**CCC(=O)/C=C\CF**

- 1: C1-C2-C3-O4 0°; C2-C3-C5-C6 179°; C5-C6-C7-F8 -180°, 0.00
- 2: C1-C2-C3-O4 106°; C2-C3-C5-C6 177°; C5-C6-C7-F8 -178°, 1.08

17
CCC(=O)/C=C\CF conformer 1, 0.00 kcal/mol
C -2.3817 -1.4094 -0.5318
C -1.7267 -0.0434 -0.4819
C -0.2736 -0.0921 -0.0746
O 0.2934 -1.1394 0.1820
C 0.4351 1.2038 -0.0018
C 1.7211 1.3050 0.3569
C 2.6270 0.1779 0.7286
F 3.8733 0.7070 1.0438
H -2.3478 -1.8889 0.4440
H -1.8622 -2.0604 -1.2312
H -3.4213 -1.3248 -0.8416
H -1.7772 0.4618 -1.4507
H -2.2395 0.6219 0.2187
H -0.1208 2.0977 -0.2529
H 2.1876 2.2820 0.3901
H 2.2604 -0.3713 1.5934
H 2.7528 -0.5272 -0.0908

17
CCC(=O)/C=C\CF conformer 2, 1.08 kcal/mol
C 0.0330 0.1420 -2.5466
C 0.8141 0.9048 -1.4758
C 0.6372 0.2539 -0.1274
O 1.5222 -0.4048 0.3913
C -0.6783 0.4193 0.5285
C -0.9787 -0.1559 1.6999
C -0.0821 -1.0312 2.5108
F -0.7847 -1.4511 3.6344
H 0.3965 -0.8810 -2.6277
H -1.0300 0.1044 -2.3113
H 0.1452 0.6216 -3.5165
H 1.8767 0.9134 -1.7064
H 0.4580 1.9355 -1.4238
H -1.4173 1.0358 0.0343
H -1.9567 0.0068 2.1360
H 0.8085 -0.5015 2.8432
H 0.2363 -1.9120 1.9571

**c1ccc([C@@H]2C[C@@H]2c2ccco2)cc1**

- 1: C3-C4-C5-C6 137°; C6-C7-C8-C9 13°, 0.00
- 2: C3-C4-C5-C6 -38°; C6-C7-C8-C9 15°, 0.01

**CC(C)(C)c1ccc2cn[nH]c2c1**

- 1: C1-C2-C5-C6 -180°, 0.00
- 2: C1-C2-C5-C6 0°, 0.85